Conformers, computed (isolated molecules, atoms numbered as in the SMILES, hydrogens last, ±0.1 kcal/mol):

**C=C(/C=C/CC(C)=O)N(C)C**

conformer: shape | relative energy (kcal/mol)
1: C1-C2-C3-C4 -159°; C3-C4-C5-C6 -116°; C4-C5-C6-C7 82°; C1-C2-N9-C10 -121° | 0.00
2: C1-C2-C3-C4 41°; C3-C4-C5-C6 112°; C4-C5-C6-C7 -80°; C1-C2-N9-C10 -1° | 0.09
3: C1-C2-C3-C4 -156°; C3-C4-C5-C6 112°; C4-C5-C6-C7 63°; C1-C2-N9-C10 10° | 0.48
4: C1-C2-C3-C4 158°; C3-C4-C5-C6 104°; C4-C5-C6-C7 67°; C1-C2-N9-C10 120° | 0.65
5: C1-C2-C3-C4 -156°; C3-C4-C5-C6 22°; C4-C5-C6-C7 80°; C1-C2-N9-C10 -120° | 1.10

**C=Cc1cccc(CCC=O)c1**

1: C1-C2-C3-C4 167°; C6-C7-C8-C9 -84°; C7-C8-C9-C10 -76°; C8-C9-C10-O11 -12° | 0.00
2: C1-C2-C3-C4 172°; C6-C7-C8-C9 86°; C7-C8-C9-C10 180°; C8-C9-C10-O11 0° | 0.18
3: C1-C2-C3-C4 0°; C6-C7-C8-C9 91°; C7-C8-C9-C10 -180°; C8-C9-C10-O11 0° | 0.19
4: C1-C2-C3-C4 10°; C6-C7-C8-C9 82°; C7-C8-C9-C10 76°; C8-C9-C10-O11 12° | 0.19
5: C1-C2-C3-C4 -175°; C6-C7-C8-C9 96°; C7-C8-C9-C10 -75°; C8-C9-C10-O11 -12° | 0.25

**COC(=O)[C@@H](Cl)CBr**

1: C1-O2-C3-O4 1°; O2-C3-C5-Cl6 95°; C3-C5-C7-Br8 69° | 0.00
2: C1-O2-C3-O4 0°; O2-C3-C5-Cl6 -76°; C3-C5-C7-Br8 61° | 0.48
3: C1-O2-C3-O4 3°; O2-C3-C5-Cl6 77°; C3-C5-C7-Br8 173° | 1.74
4: C1-O2-C3-O4 2°; O2-C3-C5-Cl6 -6°; C3-C5-C7-Br8 -61° | 2.31
5: C1-O2-C3-O4 -2°; O2-C3-C5-Cl6 179°; C3-C5-C7-Br8 -56° | 2.46

**C=C(C)C[C@@H](C(=O)O)C(C)C**

1: C1-C2-C4-C5 -112°; C2-C4-C5-C6 56°; C4-C5-C6-O7 68°; C5-C6-O8-H20 178°; C4-C5-C9-C10 -178° | 0.00
2: C1-C2-C4-C5 10°; C2-C4-C5-C6 65°; C4-C5-C6-O7 51°; C5-C6-O8-H20 -179°; C4-C5-C9-C10 -172° | 0.75
3: C1-C2-C4-C5 122°; C2-C4-C5-C6 -180°; C4-C5-C6-O7 42°; C5-C6-O8-H20 -179°; C4-C5-C9-C10 -60° | 0.77
4: C1-C2-C4-C5 -102°; C2-C4-C5-C6 73°; C4-C5-C6-O7 34°; C5-C6-O8-H20 -177°; C4-C5-C9-C10 73° | 0.80
5: C1-C2-C4-C5 119°; C2-C4-C5-C6 82°; C4-C5-C6-O7 32°; C5-C6-O8-H20 -176°; C4-C5-C9-C10 71° | 1.08